**Computed isomers (gas phase, 298.15 K)**

C12H13FN2O2 (±0.012 eV)

| isomer | relative enthalpy (eV) |
| --- | --- |
| C=C[C@H](N/C=C\CF)c1ccc([N+](=O)[O-])cc1 | 0.079 |
| C=C[C@H](N/C=C/CF)c1ccc([N+](=O)[O-])cc1 | 0.000 |

C12H14N2O2 (±0.03 eV)

| isomer | relative enthalpy (eV) |
| --- | --- |
| CC(=O)Oc1ccc2c(N(C)C)c[nH]c2c1 | 1.643 |
| COC(=O)c1nc2ccc(C(C)C)cc2[nH]1 | 0.763 |
| CC(=O)Oc1nc2ccc(C(C)C)cc2[nH]1 | 0.633 |
| CC(=O)Oc1ccc2nc(C(C)C)[nH]c2c1 | 0.623 |
| COC(=O)c1ccc2nc(C(C)C)[nH]c2c1 | 0.533 |
| CC(C)(C)c1nc2ccc(C(=O)O)cc2[nH]1 | 0.000 |

C10H12ClNO (±0.01 eV)

| isomer | relative enthalpy (eV) |
| --- | --- |
| COC[C@H]1N[C@H]1c1ccc(Cl)cc1 | 0.139 |
| COC[C@H]1N[C@@H]1c1ccc(Cl)cc1 | 0.000 |